Vibrations of Cl[C@H]1CCC[C@H]1Cc1ccccc1, C12H15Cl (calculated, gas phase, harmonic)

Harmonic vibrations (cm^-1): 28, 57, 63, 106, 143, 175, 229, 290, 338, 360, 411, 460, 510, 577, 613, 629, 640, 712, 724, 765, 796, 826, 857, 861, 882, 908, 931, 964, 974, 988, 1005, 1019, 1032, 1050, 1053, 1089, 1111, 1145, 1152, 1173, 1195, 1199, 1226, 1234, 1247, 1275, 1282, 1303, 1330, 1333, 1335, 1351, 1364, 1368, 1396, 1486, 1487, 1492, 1495, 1517, 1533, 1632, 1654, 3003, 3041, 3046, 3058, 3075, 3095, 3101, 3117, 3129, 3130, 3163, 3177, 3186, 3195, 3206
Zero-point energy: 151.7 kcal/mol
Entropy at 298.15 K (vibrations below 60 cm^-1 counted as 60): 453.2 J/(mol K)
Rotational constants (GHz): 1.405, 0.423, 0.374